# Heats of reaction, computed (gas phase, 298.15 K, from a machine-learned potential, ±3 kJ/mol)

reaction: type; reaction enthalpy (kJ/mol); ΔG (kJ/mol); log10 K
- CC(=O)CCC=C=CCF + C → CC=O + CCCC=C=CCF: exchange of groups with methane; 50.6; 38.3; -6.7
- CC(=O)NCC=C=CCCl + BrBr → CC(=O)NCC(Br)C(Br)=CCCl: addition of bromine to the C=C bond; -168.4; -117.1; 20.5
- CC(=O)OC=C=CCc1cccs1 + C → C=C=COC(C)=O + CCc1cccs1: exchange of groups with methane; 18.8; 6.6; -1.2
- CC(=O)OCC=C=CC(=O)O + C=CC=C → CC(=O)OCC=C1CC=CCC1C(=O)O: Diels-Alder reaction with 1,3-butadiene; -210.8; -144.6; 25.3
- CC(=O)OCC=C=CCC#N + [H][H] → CC(=O)OCC=CCCC#N: hydrogenation of the C=C bond; -174.2; -136.9; 24.0
- CC(=O)OCC=C=C[N+](=O)[O-] + BrBr → CC(=O)OCC=C(Br)C(Br)[N+](=O)[O-]: addition of bromine to the C=C bond; -138.2; -87.8; 15.4
- CC(C)(C)C=C=CCC(F)F + Cl → CC(C)(C)C=CC(Cl)CC(F)F: addition of hydrogen chloride to the C=C bond; -104.1; -57.1; 10.0
- CC(C)(C)CC=C=CC1CCC1 + [H][H] → CC(C)(C)CCC=CC1CCC1: hydrogenation of the C=C bond; -160.3; -123.7; 21.7
- CC(C)(C)CC=C=COC(F)(F)F + BrBr → CC(C)(C)CC(Br)C(Br)=COC(F)(F)F: addition of bromine to the C=C bond; -161.7; -110.8; 19.4
- CC(C)(C)CC=C=Cc1cccs1 + ClCl → CC(C)(C)CC=C=Cc1cc(Cl)cs1 + Cl: chlorination of the aromatic ring; -114.7; -112.7; 19.8
- CC(C)C=C=CCN(C)C + C=CC=C → CC(C)C1CC=CCC1=CCN(C)C: Diels-Alder reaction with 1,3-butadiene; -206.3; -141.0; 24.7
- CC(C)C=C=CCc1ccc(C#N)cc1 + C → CC + CCC=C=CCc1ccc(C#N)cc1: exchange of groups with methane; 23.7; 17.7; -3.1